Tautomeric equilibria, computed (gas phase, 298.15 K, machine-learned potential, ±0.6 kcal/mol)

| tautomer A | tautomer B | ΔH (A to B) (kcal/mol) | ΔG (A to B) (kcal/mol) | B at equilibrium (%) |
| --- | --- | --- | --- | --- |
| CC(O)=NCNS(=O)(=O)c1cccc(Br)c1 | CC(=O)NCNS(=O)(=O)c1cccc(Br)c1 | -16.9 | -16.9 | >99 |
| C=C(O)NCNS(=O)(=O)c1cccc(Br)c1 | CC(=O)NCNS(=O)(=O)c1cccc(Br)c1 | -29.0 | -28.9 | >99 |
| C=C(O)NC1CCCCC1[N+](=O)[O-] | CC(=O)NC1CCCCC1[N+](=O)[O-] | -25.5 | -25.7 | >99 |
| CC(O)=NC1CCCCC1[N+](=O)[O-] | CC(=O)NC1CCCCC1[N+](=O)[O-] | -11.4 | -12.3 | >99 |
| CC(=O)NC1CCCCC1=[N+]([O-])O | CC(=O)NC1CCCCC1[N+](=O)[O-] | -12.8 | -12.5 | >99 |
| CC(O)=NC1CCCCC1=[N+]([O-])O | CC(=O)NC1CCCCC1[N+](=O)[O-] | -20.2 | -21.2 | >99 |